(CdTe)5 clusters (±0.5 kcal/mol), calculated

isomer  shape      neighbours per atom  relative energy (kcal/mol)
A       compact    2.8                  0
B       flattened  2.0                  12
C       compact    2.6                  12
D       compact    2.2                  15
E       compact    2.4                  17
F       compact    2.4                  18
G       round      2.8                  19

Isomer A (Å):
Cd (-2.82, 1.09, 1.29); Te (2.31, -0.94, 1.10); Cd (1.02, 1.29, 0.76); Te (-0.97, 2.96, 0.20); Cd (-2.01, 1.09, -1.67); Te (-4.71, 1.07, -0.81); Cd (-3.53, -1.43, -0.49); Te (-1.31, -1.53, -2.22); Cd (-0.24, -1.57, 0.40); Te (-2.49, -1.53, 2.12)

Neighbours:
Cd: 4 with 3 Te, 1 with 2 Te
Te: 4 with 3 Cd, 1 with 2 Cd

Isomer B (Å):
atom,x,y,z
Cd,1.390,1.990,2.756
Te,0.467,-0.427,2.372
Cd,-0.386,-0.591,4.841
Te,-1.419,-1.060,7.201
Cd,0.050,0.858,8.194
Te,2.450,4.381,2.896
Cd,0.426,5.041,4.410
Te,-1.524,5.683,6.038
Cd,-0.078,4.299,7.726
Te,1.432,2.811,9.258

Neighbours:
Cd: 5 with 2 Te
Te: 5 with 2 Cd

Isomer C (Å):
Cd (2.38, 1.07, -1.97); Cd (0.81, -1.82, -1.08); Te (0.59, 0.46, 3.35); Cd (0.30, 1.41, 0.63); Te (2.77, -1.37, -2.84); Cd (2.16, -1.49, 2.41); Cd (-0.80, -1.55, 1.83); Te (1.10, -3.62, 1.19); Te (-1.56, -0.40, -0.52); Te (1.84, 3.23, -0.57)

Neighbours:
Cd: 3 with 3 Te, 2 with 2 Te
Te: 3 with 3 Cd, 2 with 2 Cd

---

(CdTe)8 clusters (±0.5 kcal/mol)

{"isomer": "A", "shape": "compact", "neighbours per atom": "3.0", "relative energy (kcal/mol)": "0"}
{"isomer": "B", "shape": "compact", "neighbours per atom": "2.9", "relative energy (kcal/mol)": "10"}
{"isomer": "C", "shape": "compact", "neighbours per atom": "3.0", "relative energy (kcal/mol)": "11"}
{"isomer": "D", "shape": "compact", "neighbours per atom": "2.9", "relative energy (kcal/mol)": "13"}
{"isomer": "E", "shape": "long", "neighbours per atom": "2.9", "relative energy (kcal/mol)": "17"}
{"isomer": "F", "shape": "long", "neighbours per atom": "2.8", "relative energy (kcal/mol)": "18"}

Isomer A (Å):
atom,x,y,z
Te,-1.826,3.923,1.541
Te,0.234,-2.233,0.531
Te,1.123,4.322,-2.277
Te,-2.624,0.791,-2.357
Cd,0.582,3.575,0.345
Te,-0.018,-0.042,4.289
Cd,-1.659,-1.264,2.271
Te,-3.967,0.195,2.256
Cd,-2.889,1.701,0.183
Te,2.859,2.071,1.025
Cd,-1.777,1.769,3.248
Cd,-0.377,2.193,-3.093
Te,1.511,0.072,-3.527
Cd,-0.368,-0.729,-1.644
Cd,2.462,1.850,-1.687
Cd,1.318,0.000,1.853

Neighbours:
Cd: 8 with 3 Te
Te: 8 with 3 Cd

Isomer B (Å):
Te 3.527 2.363 0.919
Cd 4.356 1.384 3.419
Te 2.824 -0.907 3.978
Te -0.444 -0.302 0.264
Cd 1.864 0.229 1.665
Cd 0.166 1.958 -1.069
Cd 2.584 4.141 2.874
Te -1.060 1.925 4.790
Cd 1.606 1.417 4.991
Te 3.639 3.302 5.317
Cd -1.483 1.532 2.051
Te 0.811 4.264 -2.096
Cd -0.182 4.961 0.307
Te -2.646 3.903 1.269
Cd -0.994 4.371 3.492
Te 0.840 6.214 2.603

Neighbours:
Cd: 7 with 3 Te, 1 with 2 Te
Te: 7 with 3 Cd, 1 with 2 Cd

Isomer C (Å):
Te 0.328 -0.759 -1.072
Te -2.137 2.429 -3.045
Cd 0.355 1.152 -3.111
Cd -2.276 -0.122 -1.879
Cd -0.303 -2.381 -3.238
Cd -2.610 0.592 -5.060
Cd -2.240 -1.605 -8.048
Te 2.064 1.168 -5.242
Te 1.479 -3.954 -4.590
Cd 2.069 -1.550 -5.786
Te -2.455 1.098 -7.757
Te -2.692 -4.182 -7.735
Cd 0.201 0.630 -7.220
Te 1.100 -1.719 -8.414
Cd -0.245 -3.768 -6.750
Te -2.989 -1.928 -3.905

Neighbours:
Cd: 8 with 3 Te
Te: 6 with 3 Cd, 1 with 2 Cd, 1 with 4 Cd

---

(Cu2O)4 clusters (±0.05 eV)

isomer  shape    neighbours per atom  relative energy (eV)
A       compact  2.3                  0.0
B       compact  2.3                  0.0
C       compact  2.3                  0.0
D       compact  2.3                  0.1

Isomer A (Å):
atom,x,y,z
O,0.814,-1.164,0.432
Cu,1.399,0.306,-0.704
Cu,-0.747,-1.001,-0.719
O,1.587,1.211,-2.418
Cu,-0.239,0.561,-2.592
Cu,2.000,-0.612,-2.961
Cu,1.477,1.564,-4.207
Cu,0.075,-2.740,0.983
O,-1.541,-0.748,-2.380
Cu,1.488,-2.174,-1.088
O,1.699,-2.445,-2.915
Cu,-0.142,-1.915,-2.975

Neighbours:
Cu: 6 with 2 O, 2 with 1 O
O: 2 with 4 Cu, 2 with 3 Cu

Isomer B (Å):
atom,x,y,z
Cu,0.528,1.854,-0.574
Cu,0.740,0.081,1.171
O,-1.190,1.720,-1.487
Cu,-1.223,0.064,-0.484
O,1.620,1.705,0.916
Cu,0.098,2.418,1.824
O,-1.800,2.448,2.086
Cu,-1.835,2.399,0.224
Cu,-1.620,0.608,1.941
Cu,-1.806,-1.901,2.359
Cu,-0.895,3.478,-1.902
O,-0.889,-0.985,1.108

Neighbours:
Cu: 6 with 2 O, 2 with 1 O
O: 2 with 4 Cu, 2 with 3 Cu

Isomer C (Å):
Cu (1.31, -0.31, 1.09); O (0.97, 1.04, 2.33); Cu (3.43, 3.11, -0.43); O (-1.62, 1.22, -0.28); Cu (-0.68, 1.18, 1.37); Cu (-0.20, 2.32, -0.80); O (1.29, -1.02, -0.73); O (1.73, 2.71, -0.87); Cu (-0.47, -0.16, -0.73); Cu (1.82, 0.80, -1.11); Cu (1.58, 2.17, 0.99); Cu (0.38, -2.43, -0.00)

Neighbours:
Cu: 6 with 2 O, 2 with 1 O
O: 2 with 3 Cu, 2 with 4 Cu

---

(LiF)3 clusters (±0.05 eV)

| isomer | shape | neighbours per atom | relative energy (eV) |
| --- | --- | --- | --- |
| A | flat | 2.0 | 0.0 |
| B | compact | 2.7 | 0.8 |
| C | flat | 2.0 | 1.4 |

Isomer A (Å):
Li 0.083 -1.125 1.780
F -0.412 -1.438 0.184
F 0.288 1.498 -0.354
Li -0.258 -0.052 -0.785
F 0.671 0.320 2.452
Li 0.723 1.557 1.288

Neighbours:
F: 3 with 2 Li
Li: 3 with 2 F

Isomer B (Å):
Li -0.829 0.609 -0.369
F -1.463 -0.012 1.089
Li 0.136 -0.592 0.959
F 0.989 1.005 0.251
Li 1.529 0.042 -1.043
F 0.153 -0.955 -0.972

Neighbours:
F: 2 with 3 Li, 1 with 2 Li
Li: 2 with 3 F, 1 with 2 F

Isomer C (Å):
6
Li3F3
Li      1.730      0.666      0.231
Li     -1.107      2.248      1.038
F       3.086      1.645     -0.022
Li      1.989      2.931      0.093
F      -2.360      2.622      1.960
F       0.516      1.960      0.348

Neighbours:
F: 1 with 2 Li, 1 with 1 Li, 1 with 3 Li
Li: 3 with 2 F

---

(TlCl)6 clusters (±0.5 kcal/mol)

| isomer | shape | neighbours per atom | relative energy (kcal/mol) |
| --- | --- | --- | --- |
| A | long | 2.3 | 0 |
| B | compact | 2.3 | 3 |
| C | compact | 2.7 | 4 |
| D | compact | 3.0 | 6 |
| E | compact | 2.7 | 8 |

Isomer A (Å):
Tl -3.263 -0.382 -2.445
Cl 0.200 -2.781 0.270
Cl 2.270 -4.030 -2.944
Cl -0.372 -1.020 -2.991
Tl 3.092 -3.421 -0.298
Tl 2.441 -1.403 -3.998
Tl -0.721 -3.923 -2.340
Cl 3.291 -0.799 -1.360
Tl -2.616 -2.368 1.270
Cl -3.460 -2.996 -1.360
Tl 0.548 0.122 -0.380
Cl -2.447 0.250 0.195

Neighbours:
Cl: 5 with 2 Tl, 1 with 4 Tl
Tl: 4 with 2 Cl, 2 with 3 Cl

Isomer B (Å):
Cl -2.353 0.999 2.031
Tl 0.391 -1.082 -3.474
Cl 2.602 0.497 -2.502
Tl 2.292 2.617 -0.535
Cl 1.071 -2.751 -1.239
Cl -1.312 0.250 -1.589
Tl 3.350 -1.364 -0.438
Tl -0.852 -1.373 0.745
Cl -0.274 3.683 0.317
Cl 1.580 0.396 1.252
Tl -0.063 2.347 2.859
Tl -2.770 2.430 -0.421

Neighbours:
Cl: 3 with 3 Tl, 2 with 2 Tl, 1 with 1 Tl
Tl: 3 with 3 Cl, 2 with 2 Cl, 1 with 1 Cl

Isomer C (Å):
Tl 1.477 -0.320 -2.814
Cl -2.219 1.679 0.837
Tl -0.300 -0.762 1.020
Cl 2.102 -1.822 -0.423
Tl 2.905 3.378 -0.956
Cl 4.081 1.081 -1.864
Tl -0.276 3.606 0.781
Cl 0.294 2.564 -1.971
Tl 4.086 -0.238 0.700
Cl 1.827 1.629 1.229
Tl -2.490 1.508 -2.025
Cl -1.234 -0.950 -1.715

Neighbours:
Cl: 4 with 3 Tl, 2 with 2 Tl
Tl: 4 with 3 Cl, 2 with 2 Cl

---

P2O5 clusters (from a machine-learned potential, ±0.5 kcal/mol)

isomer  shape    neighbours per atom  relative energy (kcal/mol)
A       long     1.7                  0
B       long     2.3                  5
C       compact  2.3                  49
D       long     1.7                  63
E       long     1.7                  64
F       long     1.7                  65
G       long     2.0                  70

Isomer A (Å):
P (0.10, 0.65, -1.20); O (1.42, 0.12, -1.47); O (2.20, 3.20, 0.06); O (0.15, 1.72, -0.03); P (1.56, 2.07, 0.68); O (-1.23, 0.45, -1.72); O (1.80, 1.23, 1.83)

Neighbours:
O: 4 with 1 P, 1 with 2 P
P: 2 with 3 O

Isomer B (Å):
O -0.435 -0.947 -1.260
O 0.908 -1.435 0.485
O 1.184 0.497 -0.645
O 2.124 -1.743 -1.994
P 1.207 -1.093 -1.108
P -0.103 -0.164 0.161
O -1.019 0.486 1.048

Neighbours:
O: 3 with 2 P, 2 with 1 P
P: 2 with 4 O

Isomer C (Å):
7
P2O5
O      -2.004     -0.757     -0.032
O       0.573      1.261      1.817
P      -0.526     -1.414     -0.423
P      -0.075      0.292      0.983
O      -1.701      0.371      0.898
O       0.054     -1.312      1.147
O       0.214      0.081     -0.595

Neighbours:
O: 2 with 1 O and 1 P, 2 with 2 P, 1 with 1 P
P: 1 with 3 O, 1 with 4 O